# Heats of reaction (calculated, isolated molecules, 298.15 K, from a machine-learned potential, ±2 kJ/mol)

reaction: type | ΔH (kJ/mol) | Gibbs energy of reaction (kJ/mol) | log10 K
FCCCC1CC1 + [H][H] ⇌ CCCCCCF: opening of the three-membered ring with hydrogen | -150.6 | -120.5 | 21.1
FCCCC1CC1 + C ⇌ CCC1CC1 + CCF: exchange of groups with methane | 10.7 | 1.3 | -0.2
FCCCC1CC1 + [H][H] ⇌ CC(C)CCCF: opening of the three-membered ring with hydrogen | -155.5 | -123.7 | 21.7
FCCCC1CC1 + ClCl ⇌ FCCCC1(Cl)CC1 + Cl: chlorination of a saturated carbon | -130.6 | -126.9 | 22.2
FCCCC1CC1 + C ⇌ CCCC1CC1 + CF: exchange of groups with methane | 26.3 | 19.7 | -3.5
FCCCC1CC1 + ClCl ⇌ FC(Cl)CCC1CC1 + Cl: chlorination of a saturated carbon | -134.0 | -131.2 | 23.0
FCCCC1CCC1 + C ⇌ CC1CCC1 + CCCF: exchange of groups with methane | 11.9 | 3.8 | -0.7
FCCCC1CCC1 + ClCl ⇌ FCCC(Cl)C1CCC1 + Cl: chlorination of a saturated carbon | -136.9 | -133.6 | 23.4
FCCCC1CCC1 + ClCl ⇌ FCC(Cl)CC1CCC1 + Cl: chlorination of a saturated carbon | -128.6 | -125.5 | 22.0
FCCCC1CCC1 + [H][H] ⇌ CCCCCCCF: opening of the four-membered ring with hydrogen | -140.1 | -111.9 | 19.6
FCCCC1CCC1 + [H][H] ⇌ CCC(C)CCCF: opening of the four-membered ring with hydrogen | -143.1 | -112.3 | 19.7
FCCCC1CCC1 + C ⇌ CCCC1CCC1 + CF: exchange of groups with methane | 26.1 | 21.0 | -3.7
FCCCC1CO1 + ClCl ⇌ FCCCC1(Cl)CO1 + Cl: chlorination of a saturated carbon | -133.2 | -129.8 | 22.7
FCCCC1CO1 + ClCl ⇌ FCC(Cl)CC1CO1 + Cl: chlorination of a saturated carbon | -125.0 | -122.0 | 21.4
FCCCC1CO1 + O ⇌ OCC(O)CCCF: opening of the epoxide with water | -95.1 | -47.4 | 8.3
FCCCC1CO1 + C ⇌ CCCC1CO1 + CF: exchange of groups with methane | 26.5 | 21.6 | -3.8
FCCCC1CO1 + C ⇌ CC1CO1 + CCCF: exchange of groups with methane | 11.5 | 3.9 | -0.7
FCCCCc1ccccc1 + ClCl ⇌ FCCCCc1ccccc1Cl + Cl: chlorination of the aromatic ring | -125.1 | -121.7 | 21.3
FCCCCc1ccccc1 + O[N+](=O)[O-] ⇌ O=[N+]([O-])c1cccc(CCCCF)c1 + O: nitration of the aromatic ring with nitric acid | -128.7 | -121.8 | 21.3
FCCCCc1ccccc1 + ClCl ⇌ FCCCC(Cl)c1ccccc1 + Cl: chlorination of a saturated carbon | -125.4 | -121.7 | 21.3
FCCCCc1ccccc1 + ClCl ⇌ FC(Cl)CCCc1ccccc1 + Cl: chlorination of a saturated carbon | -132.2 | -127.9 | 22.4
FCCCCc1ccccc1 + ClCl ⇌ FCCCCc1cccc(Cl)c1 + Cl: chlorination of the aromatic ring | -124.1 | -121.1 | 21.2
FCCCCc1ccccc1 + O[N+](=O)[O-] ⇌ O=[N+]([O-])c1ccc(CCCCF)cc1 + O: nitration of the aromatic ring with nitric acid | -129.3 | -122.7 | 21.5
FCCCCc1ccccc1 + C ⇌ CCCc1ccccc1 + CCF: exchange of groups with methane | 11.2 | 1.0 | -0.2
FCCCCc1ccccc1 + C ⇌ CCCF + CCc1ccccc1: exchange of groups with methane | 13.0 | 2.7 | -0.5
FCCCS + C ⇌ CCCS + CF: exchange of groups with methane | 25.7 | 19.9 | -3.5
FCCCS + C ⇌ CCCF + CS: exchange of groups with methane | 14.8 | 6.3 | -1.1
FCCCS + ClCl ⇌ FCC(Cl)CS + Cl: chlorination of a saturated carbon | -124.6 | -121.2 | 21.2
FCCCS + ClCl ⇌ FCCC(S)Cl + Cl: chlorination of a saturated carbon | -118.6 | -116.2 | 20.4
N#CCCB(O)O + ClCl ⇌ N#CCC(Cl)B(O)O + Cl: chlorination of a saturated carbon | -115.9 | -114.4 | 20.0
N#CCCB(O)O + C ⇌ C#N + CCCB(O)O: exchange of groups with methane | 48.5 | 45.8 | -8.0
N#CCCB(O)O + C ⇌ CB(O)O + CCC#N: exchange of groups with methane | 6.8 | -5.2 | 0.9
N#CCCB(O)O + O ⇌ NC(=O)CCB(O)O: addition of water to the C≡N bond | -86.5 | -37.9 | 6.6
N#CCCB(O)O + ClCl ⇌ N#CC(Cl)CB(O)O + Cl: chlorination of a saturated carbon | -100.7 | -98.5 | 17.3
N#CCCC#N + O ⇌ N#CCCC(N)=O: addition of water to the C≡N bond | -83.9 | -42.1 | 7.4
N#CCCC#N + ClCl ⇌ N#CCC(Cl)C#N + Cl: chlorination of a saturated carbon | -90.6 | -90.1 | 15.8
N#CCCC#N + C ⇌ C#N + CCCC#N: exchange of groups with methane | 25.9 | 23.3 | -4.1
N#CCCC#N + C ⇌ CC#N + CCC#N: exchange of groups with methane | -6.1 | -12.1 | 2.1
N#CCCCC#N + C ⇌ CC#N + CCCC#N: exchange of groups with methane | 4.4 | -2.6 | 0.5
N#CCCCC#N + O ⇌ N#CCCCC(N)=O: addition of water to the C≡N bond | -80.0 | -35.0 | 6.1
N#CCCCC#N + C ⇌ C#N + CCCCC#N: exchange of groups with methane | 38.0 | 33.9 | -5.9
N#CCCCC#N + ClCl ⇌ N#CCC(Cl)CC#N + Cl: chlorination of a saturated carbon | -113.2 | -112.3 | 19.7
N#CCCCC#N + ClCl ⇌ N#CCCC(Cl)C#N + Cl: chlorination of a saturated carbon | -97.0 | -96.4 | 16.9
N#CCCCC=O + ClCl ⇌ N#CCCC(Cl)C=O + Cl: chlorination of a saturated carbon | -113.3 | -111.9 | 19.6
N#CCCCC=O + C ⇌ CC=O + CCCC#N: exchange of groups with methane | 12.7 | 2.8 | -0.5
N#CCCCC=O + NO ⇌ N#CCCCC=NO + O: oxime formation | -51.2 | -45.0 | 7.9
N#CCCCC=O + O ⇌ N#CCCCC(O)O: hydration of the carbonyl group | -27.2 | 21.2 | -3.7
N#CCCCC=O + C#N ⇌ N#CCCCC(O)C#N: addition of hydrogen cyanide to the carbonyl group | -48.7 | -3.9 | 0.7
N#CCCCC=O + ClCl ⇌ N#CC(Cl)CCC=O + Cl: chlorination of a saturated carbon | -100.0 | -97.7 | 17.1
N#CCCCC=O + O ⇌ NC(=O)CCCC=O: addition of water to the C≡N bond | -70.8 | -21.8 | 3.8
N#CCCCC=O + OO ⇌ N#CCCCC(=O)O + O: oxidation of the C(=O)-H group with hydrogen peroxide | -370.8 | -365.3 | 64.0
N#CCCCCCO + C ⇌ CCC#N + CCCCO: exchange of groups with methane | 14.4 | 5.7 | -1.0
N#CCCCCCO + ClCl ⇌ N#CCCCC(Cl)CO + Cl: chlorination of a saturated carbon | -131.7 | -128.3 | 22.5
N#CCCCCCO + ClCl ⇌ N#CCC(Cl)CCCO + Cl: chlorination of a saturated carbon | -126.2 | -120.7 | 21.1
N#CCCCCCO ⇌ C=CCCCC#N + O: loss of water | 33.3 | -11.7 | 2.0
N#CCCCCCO ⇌ N#CCCCCC=O + [H][H]: loss of hydrogen from the alcohol | 67.8 | 33.1 | -5.8
N#CCCCCCO + C ⇌ CC#N + CCCCCO: exchange of groups with methane | 12.1 | 6.6 | -1.2
N#CCCCCCO + O ⇌ NC(=O)CCCCCO: addition of water to the C≡N bond | -71.4 | -19.3 | 3.4
N#CCCCCl ⇌ C=CCC#N + Cl: loss of hydrogen chloride | 65.4 | 21.3 | -3.7
N#CCCCCl + O ⇌ NC(=O)CCCCl: addition of water to the C≡N bond | -75.7 | -29.7 | 5.2
N#CCCCCl + C ⇌ C#N + CCCCCl: exchange of groups with methane | 41.8 | 39.3 | -6.9
N#CCCCCl + C ⇌ CC#N + CCCCl: exchange of groups with methane | 7.9 | 2.6 | -0.5
N#CCCCCl + O ⇌ N#CCCCO + Cl: exchange of chlorine for hydroxyl | 22.7 | 23.9 | -4.2
N#CCCCCl + ClCl ⇌ N#CCCC(Cl)Cl + Cl: chlorination of a saturated carbon | -110.5 | -107.9 | 18.9
N#CCCCCl + ClCl ⇌ N#CC(Cl)CCCl + Cl: chlorination of a saturated carbon | -99.0 | -96.6 | 16.9
N#CCCCO + C ⇌ C#N + CCCCO: exchange of groups with methane | 47.3 | 45.3 | -7.9
N#CCCCO ⇌ N#CCCC=O + [H][H]: loss of hydrogen from the alcohol | 76.1 | 39.6 | -6.9
N#CCCCO + ClCl ⇌ N#CCCC(O)Cl + Cl: chlorination of a saturated carbon | -140.2 | -137.1 | 24.0
N#CCCCO + O ⇌ NC(=O)CCCO: addition of water to the C≡N bond | -74.5 | -24.6 | 4.3
N#CCCCO ⇌ C=CCC#N + O: loss of water | 42.7 | -2.6 | 0.5
N#CCCCO + ClCl ⇌ N#CC(Cl)CCO + Cl: chlorination of a saturated carbon | -100.5 | -98.3 | 17.2
N#CCCCO + C ⇌ CC#N + CCCO: exchange of groups with methane | 13.3 | 8.3 | -1.5